Calculated reaction enthalpies from bond strengths (isolated molecules, 298.15 K, bond dissociation enthalpies in kJ/mol, ±2 kJ/mol)

C#CC=CCC(C)=O + Cl → C#CC=CC(Cl)C(C)=O + [H][H]
Broken: C-H in C#CC=CCC(C)=O 328, Cl-H in Cl 431
Formed: C-Cl in C#CC=CC(Cl)C(C)=O 250, H-H in [H][H] 435
ΔH = 759 - 685 = 74 kJ/mol